Conformers of NNCOc1ccc(/C=C(/SCO)C(F)F)s1, computed (isolated molecules, atoms numbered as in the SMILES, hydrogens last, from a machine-learned potential, ±0.4 kJ/mol)

| conformer | shape | energy above the lowest (kJ/mol) |
| --- | --- | --- |
| 1 | H18-N1-N2-C3 -33°; N1-N2-C3-O4 58°; N2-C3-O4-C5 -173°; C3-O4-C5-C6 -6°; C7-C8-C9-C10 37° | 0.00 |
| 2 | H18-N1-N2-C3 155°; N1-N2-C3-O4 67°; N2-C3-O4-C5 -107°; C3-O4-C5-C6 28°; C7-C8-C9-C10 -34° | 5.75 |
| 3 | H18-N1-N2-C3 84°; N1-N2-C3-O4 -75°; N2-C3-O4-C5 -75°; C3-O4-C5-C6 12°; C7-C8-C9-C10 -25° | 19.25 |
| 4 | H18-N1-N2-C3 153°; N1-N2-C3-O4 -178°; N2-C3-O4-C5 76°; C3-O4-C5-C6 -11°; C7-C8-C9-C10 -34° | 20.82 |
| 5 | H18-N1-N2-C3 -34°; N1-N2-C3-O4 178°; N2-C3-O4-C5 -175°; C3-O4-C5-C6 178°; C7-C8-C9-C10 33° | 28.63 |